Conformers (computed, gas phase, atoms numbered as in the SMILES, hydrogens last, from a machine-learned potential, ±0.4 kJ/mol)

C(=N/[C@@H]1C[C@@H]2OCC[C@@H]3CCCC[C@@]321)/c1ccccc1:

conformer,shape,energy above the lowest (kJ/mol)
1,C1-N2-C3-C4 -109°; N2-C1-C15-C16 -141°; C4 on C5 equatorial; C10 on C9 equatorial; C13 on C14 axial; C3 on C14 equatorial; C8 on C9 axial; C3 on C14 axial; C5 on C14 equatorial,0.00
2,C1-N2-C3-C4 -46°; N2-C1-C15-C16 -44°; C4 on C5 equatorial; C10 on C9 equatorial; C13 on C14 axial; C3 on C14 equatorial; C8 on C9 axial; C3 on C14 axial; C5 on C14 equatorial,5.36
3,C1-N2-C3-C4 -82°; N2-C1-C15-C16 117°; C4 on C5 equatorial; C10 on C9 equatorial; C13 on C14 axial; C3 on C14 equatorial; C8 on C9 axial; C3 on C14 axial; C5 on C14 equatorial,8.25
4,C1-N2-C3-C4 -140°; N2-C1-C15-C16 -43°,22.84

C(=N/[C@@H]1C[C@@H]2OCC[C@H]3CCCC[C@@]321)/c1ccccc1:

conformer,shape,energy above the lowest (kJ/mol)
1,C1-N2-C3-C4 -112°; N2-C1-C15-C16 45°,0.00
2,C1-N2-C3-C4 -108°; N2-C1-C15-C16 -142°,2.03
3,C1-N2-C3-C4 -108°; N2-C1-C15-C16 -140°,2.05
4,C1-N2-C3-C4 -123°; N2-C1-C15-C16 -53°,2.78

C(=N/[C@@H]1C[C@H]2OCC[C@@H]3CCCC[C@]312)/c1ccccc1:

conformer,shape,energy above the lowest (kJ/mol)
1,C1-N2-C3-C4 -128°; N2-C1-C15-C16 49°,0.00
2,C1-N2-C3-C4 -131°; N2-C1-C15-C16 54°,0.15
3,C1-N2-C3-C4 -63°; N2-C1-C15-C16 163°,5.59
4,C1-N2-C3-C4 -108°; N2-C1-C15-C16 41°,9.76
5,C1-N2-C3-C4 -70°; N2-C1-C15-C16 122°,10.37

C=Cc1ncccc1OC(F)(F)F:

conformer,shape,energy above the lowest (kJ/mol)
1,C1-C2-C3-N4 3°; C7-C8-O9-C10 -82°; C8-O9-C10-F11 -57°,0.00
2,C1-C2-C3-N4 0°; C7-C8-O9-C10 -1°; C8-O9-C10-F11 -60°,2.72
3,C1-C2-C3-N4 166°; C7-C8-O9-C10 79°; C8-O9-C10-F11 173°,7.93

O=C(O)CS(=O)(=O)NCc1ccccc1:

conformer,shape,energy above the lowest (kJ/mol)
1,O1-C2-O3-H16 0°; O1-C2-C4-S5 -42°; C2-C4-S5-O6 -53°; C4-S5-N8-C9 80°; S5-N8-C9-C10 -65°; hydrogen bond N8-H···O1 2.26 Å,0.00
2,O1-C2-O3-H16 0°; O1-C2-C4-S5 35°; C2-C4-S5-O6 56°; C4-S5-N8-C9 -79°; S5-N8-C9-C10 64°; hydrogen bond N8-H···O1 2.24 Å,0.01
3,O1-C2-O3-H16 1°; O1-C2-C4-S5 -62°; C2-C4-S5-O6 -53°; C4-S5-N8-C9 64°; S5-N8-C9-C10 176°,7.60
4,O1-C2-O3-H16 2°; O1-C2-C4-S5 -69°; C2-C4-S5-O6 -177°; C4-S5-N8-C9 -105°; S5-N8-C9-C10 167°,12.51
5,O1-C2-O3-H16 -171°; O1-C2-C4-S5 131°; C2-C4-S5-O6 56°; C4-S5-N8-C9 -87°; S5-N8-C9-C10 161°; hydrogen bond O3-H···O6 1.91 Å,12.95

CC#C[C@@H]1CC[C@@H](c2cccs2)C1:

conformer,shape,energy above the lowest (kJ/mol)
1,C6-C7-C8-C9 -116°,0.00
2,C6-C7-C8-C9 -122°,0.10
3,C6-C7-C8-C9 -116°,0.88
4,C6-C7-C8-C9 120°,2.24
5,C6-C7-C8-C9 59°,2.82